# Computed bond dissociation enthalpy by substituent (gas phase, 298.15 K, ±0.03 eV)

substituent: molecule | product | bond dissociation enthalpy (eV)
- benzyl: CSC1=CCCC1Cc1ccccc1 | CSC1=[C]CCC1Cc1ccccc1 + [H] | 4.944
- dimethylphosphino: CSC1=CCCC1P(C)C | CSC1=[C]CCC1P(C)C + [H] | 4.971
- H: CSC1=CCCC1 | CSC1=[C]CCC1 + [H] | 4.960
- cyano: CSC1=CCCC1C#N | CSC1=[C]CCC1C#N + [H] | 4.994
- 4-(trifluoromethyl)phenyl: CSC1=CCCC1c1ccc(C(F)(F)F)cc1 | CSC1=[C]CCC1c1ccc(C(F)(F)F)cc1 + [H] | 4.955
- isopropenyl: C=C(C)C1CCC=C1SC | C=C(C)C1CC[C]=C1SC + [H] | 4.941
- hydroxymethyl: CSC1=CCCC1CO | CSC1=[C]CCC1CO + [H] | 4.943